Conformers, computed (gas phase, atoms numbered as in the SMILES, hydrogens last, from a machine-learned potential, ±0.1 kcal/mol):

C=CCC(=O)O[C@H](C)CC(=C)C

conformer	shape	ΔE (kcal/mol)
1	C1-C2-C3-C4 -119°; C2-C3-C4-O5 -89°; C3-C4-O6-C7 -175°; C4-O6-C7-C8 -140°; O6-C7-C9-C10 -65°	0.00
2	C1-C2-C3-C4 130°; C2-C3-C4-O5 15°; C3-C4-O6-C7 -177°; C4-O6-C7-C8 -156°; O6-C7-C9-C10 -176°	0.37
3	C1-C2-C3-C4 -128°; C2-C3-C4-O5 -13°; C3-C4-O6-C7 180°; C4-O6-C7-C8 -155°; O6-C7-C9-C10 -177°	0.39
4	C1-C2-C3-C4 -129°; C2-C3-C4-O5 -16°; C3-C4-O6-C7 178°; C4-O6-C7-C8 -86°; O6-C7-C9-C10 -60°	0.41
5	C1-C2-C3-C4 115°; C2-C3-C4-O5 -112°; C3-C4-O6-C7 -176°; C4-O6-C7-C8 -155°; O6-C7-C9-C10 -175°	0.49

CC(=O)C[C@H](O)/C=C/[Si](C)(C)C

conformer	shape	ΔE (kcal/mol)
1	C1-C2-C4-C5 -169°; C2-C4-C5-O6 -62°; C4-C5-O6-H19 61°; C4-C5-C7-C8 -103°; C7-C8-Si9-C10 -118°; hydrogen bond O6-H···O3 2.06 Å	0.00
2	C1-C2-C4-C5 125°; C2-C4-C5-O6 65°; C4-C5-O6-H19 -43°; C4-C5-C7-C8 120°; C7-C8-Si9-C10 119°; hydrogen bond O6-H···O3 1.97 Å	0.35
3	C1-C2-C4-C5 158°; C2-C4-C5-O6 62°; C4-C5-O6-H19 -57°; C4-C5-C7-C8 -14°; C7-C8-Si9-C10 -123°; hydrogen bond O6-H···O3 2.02 Å	0.72
4	C1-C2-C4-C5 -175°; C2-C4-C5-O6 -62°; C4-C5-O6-H19 64°; C4-C5-C7-C8 -48°; C7-C8-Si9-C10 0°; hydrogen bond O6-H···O3 2.09 Å	0.83
5	C1-C2-C4-C5 166°; C2-C4-C5-O6 62°; C4-C5-O6-H19 -59°; C4-C5-C7-C8 -107°; C7-C8-Si9-C10 -61°; hydrogen bond O6-H···O3 2.06 Å	1.85

CC(=O)C[C@H](O)/C=C\[Si](C)(C)C

conformer	shape	ΔE (kcal/mol)
1	C1-C2-C4-C5 -172°; C2-C4-C5-O6 -62°; C4-C5-O6-H19 62°; C4-C5-C7-C8 -101°; C7-C8-Si9-C10 54°; hydrogen bond O6-H···O3 2.08 Å	0.00
2	C1-C2-C4-C5 -168°; C2-C4-C5-O6 -61°; C4-C5-O6-H19 60°; C4-C5-C7-C8 109°; C7-C8-Si9-C10 72°; hydrogen bond O6-H···O3 2.03 Å	0.14
3	C1-C2-C4-C5 -171°; C2-C4-C5-O6 -61°; C4-C5-O6-H19 60°; C4-C5-C7-C8 106°; C7-C8-Si9-C10 -56°; hydrogen bond O6-H···O3 2.04 Å	0.14
4	C1-C2-C4-C5 -173°; C2-C4-C5-O6 -62°; C4-C5-O6-H19 64°; C4-C5-C7-C8 -86°; C7-C8-Si9-C10 -26°; hydrogen bond O6-H···O3 2.09 Å	0.90
5	C1-C2-C4-C5 -174°; C2-C4-C5-O6 -62°; C4-C5-O6-H19 64°; C4-C5-C7-C8 -93°; C7-C8-Si9-C10 -32°; hydrogen bond O6-H···O3 2.10 Å	0.95

OCCc1ccccc1/C=C\c1ccccc1

conformer	shape	ΔE (kcal/mol)
1	H18-O1-C2-C3 64°; O1-C2-C3-C4 -60°; C2-C3-C4-C5 -80°; C8-C9-C10-C11 -49°; C10-C11-C12-C13 -36°	0.00
2	H18-O1-C2-C3 71°; O1-C2-C3-C4 -58°; C2-C3-C4-C5 90°; C8-C9-C10-C11 -93°; C10-C11-C12-C13 -159°	0.42
3	H18-O1-C2-C3 68°; O1-C2-C3-C4 178°; C2-C3-C4-C5 -98°; C8-C9-C10-C11 49°; C10-C11-C12-C13 -147°	0.77
4	H18-O1-C2-C3 58°; O1-C2-C3-C4 55°; C2-C3-C4-C5 -105°; C8-C9-C10-C11 56°; C10-C11-C12-C13 -148°	1.07
5	H18-O1-C2-C3 -63°; O1-C2-C3-C4 -177°; C2-C3-C4-C5 -88°; C8-C9-C10-C11 -49°; C10-C11-C12-C13 146°	1.25

CN(C)c1ccc2cc(C(C)(C)C)oc2c1

conformer	shape	ΔE (kcal/mol)
1	C1-N2-C4-C5 -26°; C8-C9-C10-C11 0°	0.00
2	C1-N2-C4-C5 -49°; C8-C9-C10-C11 121°	0.02
3	C1-N2-C4-C5 -138°; C8-C9-C10-C11 -1°	0.52

C#CCCC(=O)O[C@H](C=C)C(=O)OC

conformer	shape	ΔE (kcal/mol)
1	C2-C3-C4-C5 179°; C3-C4-C5-O6 0°; C4-C5-O7-C8 -176°; C5-O7-C8-C9 -176°; O7-C8-C9-C10 128°	0.00
2	C2-C3-C4-C5 70°; C3-C4-C5-O6 27°; C4-C5-O7-C8 -174°; C5-O7-C8-C9 -177°; O7-C8-C9-C10 128°	0.36
3	C2-C3-C4-C5 69°; C3-C4-C5-O6 30°; C4-C5-O7-C8 -176°; C5-O7-C8-C9 -171°; O7-C8-C9-C10 0°	0.95
4	C2-C3-C4-C5 -69°; C3-C4-C5-O6 -24°; C4-C5-O7-C8 180°; C5-O7-C8-C9 -177°; O7-C8-C9-C10 130°	1.03
5	C2-C3-C4-C5 67°; C3-C4-C5-O6 -108°; C4-C5-O7-C8 -173°; C5-O7-C8-C9 -170°; O7-C8-C9-C10 2°	1.08